**Electron affinities of radicals, calculated (gas phase, 298.15 K, ±0.03 eV)**

radical: anion; electron affinity (eV)
[N-]=[N+]=NC(=O)[C]1CCCCC1: [N-]=[N+]=NC(=O)[C-]1CCCCC1; 2.019
[C]#CC1CC(C#N)CCC1NC(C)=O: [C-]#CC1CC(C#N)CCC1NC(C)=O; 3.805
C#CC1C[C](C#N)CCC1NC(C)=O: C#CC1C[C-](C#N)CCC1NC(C)=O; 1.598
C#CC1CC(C#N)CCC1[N]C(C)=O: C#CC1CC(C#N)CCC1[N-]C(C)=O; 3.263
C#CC1CC(C#N)CCC1NC([CH2])=O: C#CC1CC(C#N)CCC1NC([CH2-])=O; 1.936
[C]#CC1CC(C(=O)O)CCC1C: [C-]#CC1CC(C(=O)O)CCC1C; 3.188
C#CC1C[C](C(=O)O)CCC1C: C#CC1C[C-](C(=O)O)CCC1C; 1.769
C#CC1CC(C([O])=O)CCC1C: C#CC1CC(C(=O)[O-])CCC1C; 3.589
[C]#CC1CC(C(C)C)CCC1Cc1ccccc1: [C-]#CC1CC(C(C)C)CCC1Cc1ccccc1; 3.168